# Bond lengths and angles of C#CN1C[C@@H]2[C@@H]1[C@H](CO)C[C@@H]2OC, calculated (isolated molecules, atoms numbered as in the SMILES, hydrogens last)

bond: length (Å)
C1#C2: 1.208
C2-N3: 1.350
N3-C4: 1.513
C4-C5: 1.548
C5-C6: 1.499
C6-C7: 1.509
C7-C8: 1.514
C8-O9: 1.416
C7-C10: 1.575
C10-C11: 1.569
C11-O12: 1.412
O12-C13: 1.412
C6-N3: 1.493
C11-C5: 1.521

angle: value (degrees)
C1-C2-N3: 177.5
C2-N3-C4: 120.2
C2-N3-C6: 118.4
C4-N3-C6: 87.1
N3-C4-C5: 85.6
C4-C5-C6: 85.6
C4-C5-C11: 141.8
C6-C5-C11: 101.8
C5-C6-C7: 104.3
C5-C6-N3: 88.1
C7-C6-N3: 134.6
C6-C7-C8: 114.9
C6-C7-C10: 97.6
C8-C7-C10: 113.3